Conformers of CC(=O)SCC(C)(C)C (computed, isolated molecules, atoms numbered as in the SMILES, hydrogens last, from a machine-learned potential, ±0.4 kJ/mol)

conformer: shape | relative energy (kJ/mol)
1: C1-C2-S4-C5 177°; C2-S4-C5-C6 101°; S4-C5-C6-C7 180° | 0.00
2: C1-C2-S4-C5 -179°; C2-S4-C5-C6 -101°; S4-C5-C6-C7 -180° | 0.68
3: C1-C2-S4-C5 -177°; C2-S4-C5-C6 -179°; S4-C5-C6-C7 61° | 5.68